# Calculated reaction energies (gas phase, 298.15 K, ±0.6 kcal/mol)

reaction: ΔH (kcal/mol), ΔG (kcal/mol)
O=P(O)(O)OCCCl ⇌ C=COP(=O)(O)O + Cl: 14.1, 2.4
O=P(O)(O)OCCCl + O ⇌ O=P(O)(O)O + OCCCl: 1.6, 0.1
O=P(O)(O)OCCCl + C ⇌ CCOP(=O)(O)O + CCl: 3.1, 0.7
O=P(O)(O)OCCCl + O ⇌ O=P(O)(O)OCCO + Cl: 1.3, 2.7
NS(=O)(=O)CC=O + OO ⇌ NS(=O)(=O)CC(=O)O + O: -88.4, -86.1
NS(=O)(=O)CC=O + ClCl ⇌ NS(=O)(=O)C(Cl)C=O + Cl: -23.3, -22.2
NS(=O)(=O)CC=O + NO ⇌ NS(=O)(=O)CC=NO + O: -14.8, -13.1
NS(=O)(=O)CC=O + C ⇌ CC=O + CS(N)(=O)=O: -1.3, -3.0
FCBr + ClCl ⇌ FC(Cl)Br + Cl: -26.5, -25.9
FCBr + N ⇌ NCF + Br: -6.0, -5.2
FCBr + Cl ⇌ FCCl + Br: 0.8, 0.8
C=CCCC(N)(N)C#N + [H][H] ⇌ CCCCC(N)(N)C#N: -29.4, -21.3
C=CCCC(N)(N)C#N + ClCl ⇌ C=CC(Cl)CC(N)(N)C#N + Cl: -29.1, -28.4
C=CCCC(N)(N)C#N + O ⇌ CC(O)CCC(N)(N)C#N: -13.0, -1.3
C=CCCC(N)(N)C#N + O ⇌ C=CCCC(N)(N)C(N)=O: -22.0, -10.3
C=CCC(=O)OC=C + Cl ⇌ C=COC(=O)CC(C)Cl: -17.9, -6.8
C=CCC(=O)OC=C + C=CC=C ⇌ C=CCC(=O)OC1CC=CCC1: -41.9, -26.8
C=CCC(=O)OC=C + C=CC=C ⇌ C=COC(=O)CC1CC=CCC1: -40.9, -25.7
C=CCC(=O)OC=C + O ⇌ C=CCC(=O)O + C=CO: 0.0, -0.9
COC1CCC(O)C1 ⇌ COC1CC=CC1 + O: 10.9, -0.7
COC1CCC(O)C1 + ClCl ⇌ OC1CCC(OCCl)C1 + Cl: -31.5, -30.9
COC1CCC(O)C1 ⇌ COC1C=CCC1 + O: 11.0, -0.5
COC1CCC(O)C1 ⇌ COC1CCC(=O)C1 + [H][H]: 13.3, 4.2
CN(C)CC=CN + [H][H] ⇌ CN(C)CCCN: -21.9, -13.0
CN(C)CC=CN + Cl ⇌ CN(C)CC(Cl)CN: -9.2, 1.3
CN(C)CC=CN + C ⇌ C=CN + CCN(C)C: 6.7, 4.5
C#CC1NC1C(=C)C + Br ⇌ C#CC1NC1C(C)(C)Br: -18.6, -7.3
C#CC1NC1C(=C)C + O ⇌ C#CC1NC1C(C)CO: -8.4, 3.2
C#CC1NC1C(=C)C + Cl ⇌ C#CC1NC1C(C)(C)Cl: -16.9, -5.7
C#CC1NC1C(=C)C + C=CC=C ⇌ C#CC1NC1C1(C)CC=CCC1: -38.1, -22.7
CCCOC(=O)C(C)O + ClCl ⇌ CCCOC(=O)C(O)CCl + Cl: -27.5, -26.6
CCCOC(=O)C(C)O + C ⇌ CCC + COC(=O)C(C)O: 5.8, 4.1
CCCOC(=O)C(C)O ⇌ C=CC(=O)OCCC + O: 12.1, 1.0
CCCOC(=O)C(C)O + O ⇌ CC(O)C(=O)O + CCCO: 5.4, 3.9
C#CCCCO + [H][H] ⇌ C=CCCCO: -39.7, -30.3
C#CCCCO ⇌ C#CCCC=O + [H][H]: 17.1, 8.4
C#CCCCO + C ⇌ C#CCC + CCO: 3.2, 1.3
C#CCCCO ⇌ C#CCC=C + O: 9.4, -1.3
O=COCCCl + ClCl ⇌ O=COC(Cl)CCl + Cl: -29.2, -28.5
O=COCCCl + O ⇌ O=COCCO + Cl: 4.5, 5.5
O=COCCCl + O ⇌ O=CO + OCCCl: 2.0, 1.0
O=COCCCl ⇌ C=COC=O + Cl: 13.6, 3.0